**Geometry, calculated (gas phase, Å, at the energy minimum)**

N#C[C@@H]1SC[C@H]1C(=O)Cc1[nH]nc(/C=C/C(F)F)c1NN, C12H13F2N5OS

34
C12H13F2N5OS
N 1.379 0.637 -0.201
C 0.706 0.155 0.941
C -0.866 -2.642 -0.418
C 0.878 4.617 2.315
H 0.166 2.367 3.603
H -1.068 -0.829 -1.515
C 0.771 3.224 1.797
C -1.231 -1.897 -1.679
F 2.108 5.122 2.007
O -1.620 -3.423 0.116
C -2.608 -2.194 -2.276
H -0.692 -2.039 2.737
H -0.020 -3.357 -2.843
H 0.139 5.298 1.892
N 1.519 -0.725 -3.637
H 0.190 2.055 -1.049
F 0.751 4.658 3.662
H 2.054 1.347 0.050
H 0.962 1.044 -2.096
C 0.283 0.809 2.131
C 0.337 -1.162 1.107
C 0.672 -1.449 -3.327
N -0.270 -1.232 2.314
C 0.492 -2.318 0.183
H -3.006 -3.152 -1.951
C -0.403 -2.339 -2.921
N 0.470 1.092 -1.213
C 0.406 2.191 2.562
N -0.300 -0.060 2.962
S -1.909 -2.284 -3.969
H 0.998 3.122 0.744
H -3.349 -1.412 -2.152
H 1.209 -2.024 -0.584
H 0.853 -3.200 0.710

Rotational constants (GHz): 0.514, 0.132, 0.116

N#C[C@@H]1SC[C@@H]1O, C4H5NOS

12
C4H5NOS
H 0.801 2.186 0.574
H -0.847 1.490 0.615
C 0.547 0.258 -0.541
C 0.218 1.271 0.562
H 1.055 -1.817 0.196
C 0.358 -1.000 0.355
H 1.601 0.324 -0.798
H -1.099 0.172 -1.550
N -2.132 -1.766 0.185
O -0.166 0.319 -1.733
S 0.681 0.035 1.837
C -1.018 -1.473 0.299

Rotational constants (GHz): 2.915, 2.275, 1.502

N#C[C@@H]1SCC[C@@H]2Cc3ccc(C(N)=O)cc3[C@@]21/C=N/O, C15H15N3O2S

36
C15H15N3O2S
H -1.553 -1.938 1.232
O 1.178 -0.829 -5.106
N 2.721 0.138 -3.765
H -2.961 -1.220 0.452
H -0.765 2.671 0.261
H -0.733 -1.395 3.426
H -2.817 -0.048 2.949
C 1.126 -1.452 1.511
H 3.362 0.133 -4.539
H -0.462 -2.172 -3.800
N 1.193 -2.605 1.441
H 3.117 0.128 -2.844
H -2.009 -2.585 -1.891
C -0.118 0.595 0.763
C 0.634 -0.645 -2.801
H -1.038 -0.196 4.679
C 0.075 2.075 0.614
C -1.558 0.257 1.251
N 1.205 2.616 0.829
C -1.239 -1.828 -1.818
S 0.834 0.416 3.407
C 1.519 -0.472 -3.994
H 1.954 0.449 1.338
C 0.770 0.129 -1.646
O 1.159 3.987 0.560
H 1.514 0.913 -1.580
H -1.859 1.424 3.032
C -1.103 -1.061 -0.669
C -0.798 -0.324 3.625
H 2.039 4.281 0.807
H -2.200 0.987 0.748
C -0.108 -0.088 -0.596
C 1.010 0.001 1.649
C -1.889 -1.104 0.611
C -0.373 -1.608 -2.882
C -1.827 0.370 2.748

Rotational constants (GHz): 0.470, 0.213, 0.181

N#C[C@@H]1SCC[C@@H]2Cc3ccc(C(N)=O)cc3[C@@]21/C=N\O, C15H15N3O2S

36
C15H15N3O2S
N 0.590 2.814 0.862
S 2.285 -0.817 2.782
C 0.146 0.509 -4.243
H 2.117 1.753 1.506
C -0.686 0.020 1.814
C -0.082 0.074 -0.488
C 0.533 0.301 0.879
H 0.440 -2.311 3.052
H 1.305 1.077 -1.782
C -1.428 -0.699 -2.769
H -1.926 -0.990 -3.683
C 1.118 1.674 1.092
O -0.709 2.713 0.352
C -1.526 -1.025 1.058
N 0.997 1.579 -4.309
H -0.954 3.635 0.240
H -1.293 -0.623 3.757
O -0.216 -0.087 -5.239
H 2.558 -0.355 0.483
C 1.705 -0.710 1.065
H -1.223 -2.049 1.293
H 0.898 -1.497 4.546
H -1.262 0.945 1.796
C 0.707 -1.345 3.485
C -0.370 -0.294 3.273
H -2.792 -1.721 -1.462
H -2.585 -0.931 1.300
H 1.021 2.241 -3.557
H -0.054 0.622 3.776
N 1.139 -3.141 0.267
C -1.905 -1.105 -1.529
C 0.402 0.482 -1.719
C -0.287 0.100 -2.871
C 1.388 -2.059 0.589
C -1.227 -0.710 -0.383
H 1.177 1.928 -5.234

Rotational constants (GHz): 0.518, 0.210, 0.194

N#C[C@@H]1SCCCS[C@@H]1C#Cc1cc2nocc2cn1, C14H11N3OS2

31
C14H11N3OS2
C 0.190 -3.247 1.608
N -3.779 0.367 -3.644
C 0.929 -1.309 -0.267
N -1.038 1.445 -0.775
H 3.764 1.225 0.648
N -0.856 -3.720 1.463
C 1.519 -2.650 1.765
C -2.843 0.572 -2.736
C -1.840 -0.322 -2.275
H 2.216 -3.452 2.012
H 2.152 0.824 0.075
C -0.989 0.161 -1.319
H 0.378 0.008 1.896
O -4.477 1.574 -3.695
H -1.752 -1.330 -2.649
H -4.434 3.418 -2.807
C -1.956 2.264 -1.192
C 2.891 0.601 0.844
H 2.268 -2.890 -0.221
C 1.147 0.067 2.664
C 2.344 0.904 2.229
C -2.903 1.884 -2.185
H -1.974 3.254 -0.752
C -3.960 2.453 -2.840
S 1.594 -1.592 3.240
C 0.050 -0.658 -0.779
H 2.035 1.953 2.225
C 1.984 -2.045 0.410
S 3.516 -1.071 0.543
H 0.689 0.519 3.544
H 3.135 0.799 2.972

Rotational constants (GHz): 0.597, 0.141, 0.131

N#C[C@@H]1SCS[C@@H]2[C@@H]1CCC[C@@H]2NC(=O)c1ccncc1, C15H17N3OS2

38
C15H17N3OS2
C -1.905 -1.096 1.640
H -2.769 -1.277 2.279
N 1.935 -4.466 2.242
C 0.720 -3.513 0.123
H -0.142 5.966 -2.350
C 0.301 0.134 1.487
C -0.959 -0.114 2.316
H -0.707 1.125 -2.283
C -0.363 2.862 -1.038
H -0.642 -0.516 3.283
C -0.258 4.891 -2.296
H -0.094 4.790 -0.145
H 0.554 0.567 -0.548
H -1.446 0.840 2.506
H 0.993 0.742 2.078
C 0.033 -2.179 0.459
H -2.281 -0.661 0.711
C -0.579 2.937 -3.420
C 1.418 -4.054 1.292
H 1.261 -1.649 2.119
C -0.310 2.172 0.292
S 1.825 -3.421 -1.328
C -0.551 2.195 -2.245
C 0.978 -1.200 1.163
C -0.224 4.245 -1.068
O -0.544 2.768 1.327
N -0.430 4.262 -3.463
H -0.734 2.445 -4.371
H -1.876 -3.099 0.823
H 1.389 -1.103 -1.826
H -0.306 -1.753 -0.490
C -1.200 -2.411 1.334
H -0.890 -2.894 2.266
S 2.567 -0.958 0.287
H -0.049 -4.234 -0.157
C 2.188 -1.650 -1.328
N 0.002 0.843 0.249
H 3.094 -1.535 -1.920

Rotational constants (GHz): 0.493, 0.157, 0.137